## Reaction energies, calculated (isolated molecules, 298.15 K, ±0.03 eV)

reaction: ΔH (eV)
CC(C)(C)c1cscc1[N+](=O)[O-] + C = CC(C)C + Cc1cscc1[N+](=O)[O-]: -0.011
CC(C)c1ccsc1 + ClCl = CC(C)(Cl)c1ccsc1 + Cl: -1.387
CC(C)c1cscc1-c1ccccc1 + O[N+](=O)[O-] = CC(C)c1cscc1-c1ccc([N+](=O)[O-])cc1 + O: -1.333
CC(C)c1cscc1Br + ClCl = CC(C)(Cl)c1cscc1Br + Cl: -1.315
CC(C)c1cscc1C#N + C = CC + CCc1cscc1C#N: 0.158
CC(C)c1cscc1C(=O)O + O[N+](=O)[O-] = CC(C)c1csc([N+](=O)[O-])c1C(=O)O + O: -0.857
CC(C)c1cscc1C(N)=O + C = CC + CCc1cscc1C(N)=O: 0.160
CC(C)c1cscc1Cc1ccccc1 + ClCl = CC(C)c1c(Cc2ccccc2)csc1Cl + Cl: -1.098
CC(C)c1cscc1Cl + ClCl = CC(C)(Cl)c1cscc1Cl + Cl: -1.331
CC(C)c1cscc1N + ClCl = CC(C)c1c(N)csc1Cl + Cl: -1.083
CC(C)c1cscc1N(C)C + ClCl = CN(C)c1cscc1C(C)(C)Cl + Cl: -1.323
CC(C)c1cscc1S + ClCl = CC(CCl)c1cscc1S + Cl: -1.252